Computed forces (±0.2 kcal/mol/Å), one bond to hydrogen stretched or pressed. Atoms in the order of the SMILES, hydrogens last

molecule   bond   relaxed length (Å)  length (Å)  force on H, away from its neighbour (kcal/mol/Å)  energy above the relaxed shape (kcal/mol)
COCC=C=CF  C1–H9  1.092               1.005       83.7                                              3.3